Calculated positions (Å), a relaxed molecule. Atoms in the order of the SMILES, hydrogens last

atom x y z
C1 -2.610 -0.189 2.557
C2 -2.109 -0.807 1.286
O3 -2.817 -1.415 0.516
C4 -0.631 -0.648 0.951
F5 0.027 -0.073 2.036
C6 -0.456 0.201 -0.292
C7 0.946 0.249 -0.920
C8 1.956 0.935 -0.003
C9 1.433 -1.159 -1.259
C10 0.826 1.056 -2.213
H11 -3.680 -0.347 2.635
H12 -2.375 0.875 2.572
H13 -2.095 -0.632 3.409
H14 -0.216 -1.648 0.814
H15 -1.157 -0.198 -1.030
H16 -0.781 1.219 -0.055
H17 2.914 1.033 -0.515
H18 1.616 1.934 0.272
H19 2.115 0.373 0.914
H20 0.703 -1.692 -1.869
H21 1.626 -1.747 -0.362
H22 2.367 -1.105 -1.820
H23 0.447 2.059 -2.012
H24 0.149 0.571 -2.917
H25 1.801 1.154 -2.693

Bonds of each atom but hydrogen, with their lengths:
C1: C2 1.499, H11 1.084, H12 1.090, H13 1.090
C2: C1 1.499, O3 1.210, C4 1.524
O3: C2 1.210
C4: C2 1.524, F5 1.393, C6 1.515, H14 1.091
F5: C4 1.393
C6: C4 1.515, C7 1.537, H15 1.093, H16 1.095
C7: C6 1.537, C8 1.527, C9 1.528, C10 1.529
C8: C7 1.527, H17 1.091, H18 1.091, H19 1.087
C9: C7 1.528, H20 1.090, H21 1.090, H22 1.091
C10: C7 1.529, H23 1.091, H24 1.090, H25 1.091

Double bond: C2=O3

SMILES: CC(=O)[C@H](F)CC(C)(C)C